House of single atoms of O, O16, calculated:

Start (Å):
O (-2.62, 0.01, -0.08); O (-1.47, 0.02, 0.03); O (-0.09, 0.05, -0.02); O (1.01, 0.05, -0.09); O (2.31, 0.02, 0.00); O (2.76, 0.84, -0.02); O (2.67, 2.14, -0.01); O (2.81, 3.33, -0.04); O (1.89, 4.24, -0.05); O (1.04, 5.10, 0.05); O (0.10, 5.98, -0.04); O (-0.79, 5.40, -0.09); O (-1.58, 4.49, -0.07); O (-2.58, 3.64, -0.06); O (-2.67, 2.42, -0.06); O (-2.61, 1.18, -0.11)

Relaxed: 4 O3 and 2 O2 (oxygen)
Energy released: 1446 kcal/mol, ±2%

Relaxed positions (Å):
O -4.08 -1.12 -0.14
O -2.86 -1.42 0.07
O 0.23 -1.30 -0.12
O 1.43 -1.22 -0.21
O 4.58 -1.53 0.08
O 4.57 -0.32 -0.03
O 4.28 2.75 -0.02
O 4.39 4.02 -0.06
O 3.31 4.69 -0.08
O 1.13 6.91 0.10
O 0.10 7.66 0.02
O -1.03 7.08 -0.03
O -3.11 5.04 -0.02
O -4.22 4.41 -0.03
O -4.16 3.14 -0.04
O -4.36 0.12 -0.14

Heated to 2200 K, 1.5 ps at each temperature: 3 O3, 3 O2 (oxygen) and O

---

House of single atoms of Si, Si16:

Start (Å):
Si -4.32 0.06 -0.04
Si -2.35 -0.08 0.04
Si -0.24 -0.03 -0.19
Si 1.83 0.02 -0.10
Si 3.78 -0.08 0.02
Si 4.40 1.57 -0.06
Si 4.30 3.54 -0.03
Si 4.34 5.58 -0.06
Si 3.05 6.90 -0.06
Si 1.58 8.47 -0.11
Si 0.12 9.81 0.01
Si -1.15 8.75 0.08
Si -2.72 7.40 0.00
Si -4.07 6.03 -0.04
Si -4.26 4.03 -0.06
Si -4.24 1.91 0.01

Relaxed: Si16
Energy released: 614 kcal/mol, ±2%

Relaxed positions (Å):
Si -2.40 1.29 2.25
Si -0.83 1.02 0.71
Si -0.17 0.97 -1.60
Si 1.72 2.72 -1.88
Si 2.12 0.37 -1.77
Si 1.56 1.17 0.34
Si 1.70 3.56 0.27
Si 1.81 5.34 1.70
Si 1.11 6.33 -0.38
Si 0.47 8.47 0.13
Si -1.70 9.09 0.33
Si -1.32 6.83 0.14
Si -0.64 5.50 -1.75
Si -0.48 4.83 1.11
Si -0.72 3.27 -1.00
Si -2.18 3.14 0.81

---

Ladder of single atoms of N, N16:

Start (Å):
N (0.08, 1.26, 0.03); N (0.09, 2.52, -0.00); N (-0.07, 3.65, -0.00); N (-0.09, 5.00, 0.04); N (-0.00, 6.25, 0.00); N (-0.09, 7.43, 0.04); N (2.50, 0.07, -0.02); N (2.68, 1.24, -0.00); N (2.65, 2.45, -0.11); N (2.65, 3.76, 0.08); N (2.66, 4.95, -0.03); N (2.61, 6.23, -0.12); N (2.57, 7.49, -0.01); N (1.31, 1.52, -0.00); N (1.23, 4.00, 0.05); N (1.33, 6.34, 0.01)

Relaxed: N6 and 5 N2
Energy released: 5878 kJ/mol, ±2%

Relaxed positions (Å):
N (-0.06, -0.61, 1.06); N (-0.24, 3.23, 0.70); N (-0.34, 4.24, 0.19); N (-1.32, 6.18, 0.14); N (-1.38, 7.22, -0.54); N (-1.54, 8.21, -1.06); N (4.73, -1.47, 0.15); N (3.71, -1.46, 0.54); N (3.38, 1.96, -0.49); N (2.57, 2.69, -0.62); N (4.48, 5.43, -0.70); N (4.37, 6.50, -0.86); N (1.28, 8.20, 0.55); N (0.56, -0.01, 0.39); N (-0.34, 5.30, -0.46); N (2.24, 8.57, 0.96)

Heated to 2200 K, 1.5 ps at each temperature: 8 N2 (nitrogen)

---

Stick-man of single atoms of H, O and S, H4S8O7:

Start (Å):
S (1.42, -0.06, -0.04); O (0.76, 1.22, 0.11); H (-0.63, 1.19, -0.07); S (-1.31, -0.02, -0.00); S (-0.77, -1.20, -0.02); H (0.69, -1.33, 0.11); O (-0.02, -2.81, 0.15); O (0.00, -4.10, -0.09); S (0.06, -5.44, 0.04); S (-3.19, -2.11, 0.07); H (-1.80, -2.45, -0.13); S (1.97, -1.22, -0.09); O (3.21, -0.42, -0.05); S (-2.28, -9.25, 0.05); O (-1.56, -8.12, 0.07); H (-1.02, -7.04, -0.17); O (0.93, -7.10, 0.06); S (1.69, -8.17, -0.03); O (2.22, -9.19, -0.09)

Relaxed: HS2O2, H2S2, HSO, SO2 (sulfur dioxide) and 2 SO
Energy released: 68.7 eV, ±2%

Relaxed positions (Å):
S (2.38, 1.76, 0.15); O (1.20, 2.66, 0.27); H (-0.78, 1.62, 0.11); S (-1.58, 0.57, -0.10); S (-0.18, -0.91, 0.17); H (-0.36, -1.13, 1.48); O (0.87, -3.36, 2.07); O (0.37, -4.58, 2.10); S (0.04, -5.21, 0.49); S (-1.75, -4.43, 0.06); H (-1.35, -3.29, -0.51); S (3.27, -2.02, 0.54); O (4.04, -0.85, 0.05); S (-2.29, -9.22, -0.59); O (-2.70, -7.68, -0.74); H (-1.95, -7.21, -1.19); O (-0.36, -7.21, -1.97); S (0.27, -8.51, -1.79); O (1.20, -8.64, -0.71)

Heated to 2200 K, 1.5 ps at each temperature: H2S2, 2 SO2, HSO, 2 SO and HS

---

Tree of single atoms of Be and O, Be8O4:

Start (Å):
Be -0.09 -0.01 -0.07
Be 0.01 1.44 -0.05
Be 0.04 2.91 0.04
Be 0.09 4.33 0.07
Be 0.09 5.66 0.15
Be 0.08 7.08 0.07
O -3.13 3.06 -0.07
O -1.53 2.48 -0.03
O 1.62 2.62 -0.00
O 2.99 3.03 0.02
Be -2.06 5.53 0.12
Be 1.93 5.65 -0.03

Relaxed: Be8O4
Energy released: 39.3 eV, ±2%

Heated to 2200 K, 1.5 ps at each temperature: Be3O2, 2 Be2O and Be

---

Wheel of single atoms of Cl, Na and O, Na4Cl18O5:

Start (Å):
Cl (5.87, -0.09, -0.01); Cl (5.28, 1.97, -0.06); Cl (4.29, 3.71, -0.03); Cl (2.92, 5.05, 0.07); Cl (1.00, 5.52, 0.04); Cl (-0.95, 5.63, 0.02); Cl (-2.97, 5.09, -0.02); Cl (-4.28, 3.67, 0.02); Cl (-5.41, 1.99, -0.12); Cl (-5.87, 0.04, -0.05); Cl (-5.45, -1.97, -0.08); Cl (-4.28, -3.54, -0.03); Cl (-2.91, -5.12, 0.16); Cl (-1.03, -5.57, 0.06); Cl (1.06, -5.63, -0.02); Cl (2.92, -5.15, 0.02); Cl (4.36, -3.66, -0.07); Cl (5.28, -1.98, -0.00); O (-3.92, -0.04, 0.02); O (-1.96, 0.06, 0.14); O (-0.08, 0.01, 0.07); O (1.89, -0.01, 0.12); O (3.91, -0.04, -0.02); Na (0.03, -3.87, 0.02); Na (-0.04, -1.99, -0.01); Na (-0.01, 1.95, 0.04); Na (0.02, 3.88, -0.04)

Relaxed: Na4Cl16O3, Cl2 (chlorine) and O2
Energy released: 42.6 eV, ±2%

Relaxed positions (Å):
Cl (6.25, -1.23, -1.30); Cl (3.60, 1.46, 0.48); Cl (2.14, 3.92, -0.26); Cl (4.03, 8.63, 0.78); Cl (2.04, 8.64, 0.69); Cl (-1.06, 7.78, 0.17); Cl (-1.70, 5.58, -0.16); Cl (-2.23, 3.40, -0.51); Cl (-4.92, 2.04, 0.13); Cl (-6.49, 0.85, 0.47); Cl (-3.51, -3.33, 0.75); Cl (-4.15, -5.21, 0.50); Cl (-3.66, -8.49, 0.14); Cl (-1.78, -7.93, 0.56); Cl (0.76, -6.61, 1.30); Cl (1.27, -4.97, -0.45); Cl (1.60, -3.46, -1.97); Cl (4.64, -2.34, -1.71); O (-2.46, -0.66, 0.99); O (-2.41, -0.18, -0.11); O (0.64, 0.07, 0.27); O (0.82, 0.12, -1.08); O (3.98, -0.03, 0.85); Na (-1.22, -5.14, 0.60); Na (2.29, -1.33, -0.26); Na (0.18, 2.21, -0.45); Na (0.98, 6.14, -0.18)

Heated to 2200 K, 1.5 ps at each temperature: Na4Cl4, ClO, 6 Cl2, 2 O2 and Cl